# Calculated tautomeric equilibria (gas phase, 298.15 K, from a machine-learned potential, ±0.5 kcal/mol)

| tautomer A | tautomer B | ΔH (A to B) (kcal/mol) | ΔG (A to B) (kcal/mol) | B at equilibrium (%) |
| --- | --- | --- | --- | --- |
| COC1CC(C(C)C)OC1=O | COC1=C(O)OC(C(C)C)C1 | 26.6 | 26.1 | <1 |
| COC1CC(C)C(=O)O1 | COC1CC(C)=C(O)O1 | 24.3 | 23.5 | <1 |
| COC1CC(C2CC2)OC1=O | COC1=C(O)OC(C2CC2)C1 | 26.8 | 26.2 | <1 |
| COC1CC(C=O)C(=O)O1 | COC1CC(=CO)C(=O)O1 | -0.5 | 0.3 | 36 |
| COC1CC(C=O)C(=O)O1 | COC1CC(C=O)=C(O)O1 | 8.4 | 9.3 | <1 |
| COC1CC(C=O)OC1=O | COC1CC(=CO)OC1=O | 5.9 | 6.1 | <1 |
| COC1CC(C=O)OC1=O | COC1=C(O)OC(C=O)C1 | 26.8 | 25.7 | <1 |
| COC1CC(C=O)OC1=O | COC1=C(O)OC(=CO)C1 | 31.6 | 31.1 | <1 |
| COC1CC(CN)C(=O)O1 | COC1CC(CN)=C(O)O1 | 22.2 | 22.3 | <1 |
| COC1CC(CO)C(=O)O1 | COC1CC(CO)=C(O)O1 | 24.9 | 23.9 | <1 |
| COC1CC(CO)OC1=O | COC1=C(O)OC(CO)C1 | 26.8 | 26.1 | <1 |
| COC1CC(F)C(=O)O1 | COC1CC(F)=C(O)O1 | 28.0 | 27.6 | <1 |
| COC1CC(N(C)C)OC1=O | COC1=C(O)OC(N(C)C)C1 | 25.6 | 25.5 | <1 |
| COC1CC(N)C(=O)O1 | COC1CC(=N)C(O)O1 | 18.4 | 18.6 | <1 |
| COC1CC(N)C(=O)O1 | COC1C=C(N)C(O)O1 | 18.9 | 18.7 | <1 |
| COC1CC(N)C(=O)O1 | COC1CC(N)=C(O)O1 | 25.0 | 24.2 | <1 |
| COC1CC(O)C(=O)O1 | COC1CC(O)=C(O)O1 | 27.6 | 27.3 | <1 |
| COC1CC(O)C(=O)O1 | COC1C=C(O)C(O)O1 | 21.9 | 21.6 | <1 |
| COC1CC(O)C(=O)O1 | COC1CC(=O)C(O)O1 | 12.9 | 13.0 | <1 |